Computed electron affinities of radicals (gas phase, 298.15 K, machine-learned potential, ±0.7 kcal/mol)

radical: anion, electron affinity (kcal/mol)
CN=C(Cc1ccc([NH])cc1)c1ccc(F)cc1: CN=C(Cc1ccc([NH-])cc1)c1ccc(F)cc1, 43.2